Hydration of the carbonyl group with O by substituent (computed, gas phase, 298.15 K, from a machine-learned potential, ±0.9 kcal/mol):

substituent: molecule | product | reaction enthalpy (kcal/mol)
- nitro: O=C(C[N+](=O)[O-])c1cccc(-c2ccccc2)c1 | O=[N+]([O-])CC(O)(O)c1cccc(-c2ccccc2)c1 | -8.1
- fluoro: O=C(CF)c1cccc(-c2ccccc2)c1 | OC(O)(CF)c1cccc(-c2ccccc2)c1 | -7.3
- amino: NCC(=O)c1cccc(-c2ccccc2)c1 | NCC(O)(O)c1cccc(-c2ccccc2)c1 | -7.1
- mercapto: O=C(CS)c1cccc(-c2ccccc2)c1 | OC(O)(CS)c1cccc(-c2ccccc2)c1 | -7.1
- carboxy: O=C(O)CC(=O)c1cccc(-c2ccccc2)c1 | O=C(O)CC(O)(O)c1cccc(-c2ccccc2)c1 | -7.1
- dimethylamino: CN(C)CC(=O)c1cccc(-c2ccccc2)c1 | CN(C)CC(O)(O)c1cccc(-c2ccccc2)c1 | -6.8
- chloro: O=C(CCl)c1cccc(-c2ccccc2)c1 | OC(O)(CCl)c1cccc(-c2ccccc2)c1 | -6.7
- methoxy: COCC(=O)c1cccc(-c2ccccc2)c1 | COCC(O)(O)c1cccc(-c2ccccc2)c1 | -6.5
- aminomethyl: NCCC(=O)c1cccc(-c2ccccc2)c1 | NCCC(O)(O)c1cccc(-c2ccccc2)c1 | -6.2
- bromo: O=C(CBr)c1cccc(-c2ccccc2)c1 | OC(O)(CBr)c1cccc(-c2ccccc2)c1 | -6.2
- carbamoyl: NC(=O)CC(=O)c1cccc(-c2ccccc2)c1 | NC(=O)CC(O)(O)c1cccc(-c2ccccc2)c1 | -5.9
- methylthio: CSCC(=O)c1cccc(-c2ccccc2)c1 | CSCC(O)(O)c1cccc(-c2ccccc2)c1 | -5.6
- vinyl: C=CCC(=O)c1cccc(-c2ccccc2)c1 | C=CCC(O)(O)c1cccc(-c2ccccc2)c1 | -5.5
- cyano: N#CCC(=O)c1cccc(-c2ccccc2)c1 | N#CCC(O)(O)c1cccc(-c2ccccc2)c1 | -5.5
- ethynyl: C#CCC(=O)c1cccc(-c2ccccc2)c1 | C#CCC(O)(O)c1cccc(-c2ccccc2)c1 | -5.3
- cyclopropyl: O=C(CC1CC1)c1cccc(-c2ccccc2)c1 | OC(O)(CC1CC1)c1cccc(-c2ccccc2)c1 | -5.0
- hydroxy: O=C(CO)c1cccc(-c2ccccc2)c1 | OCC(O)(O)c1cccc(-c2ccccc2)c1 | -4.8
- hydroxymethyl: O=C(CCO)c1cccc(-c2ccccc2)c1 | OCCC(O)(O)c1cccc(-c2ccccc2)c1 | -3.5
- methyl: CCC(=O)c1cccc(-c2ccccc2)c1 | CCC(O)(O)c1cccc(-c2ccccc2)c1 | -3.3
- H: CC(=O)c1cccc(-c2ccccc2)c1 | CC(O)(O)c1cccc(-c2ccccc2)c1 | -3.0
- ethyl: CCCC(=O)c1cccc(-c2ccccc2)c1 | CCCC(O)(O)c1cccc(-c2ccccc2)c1 | -2.8
- isopropyl: CC(C)CC(=O)c1cccc(-c2ccccc2)c1 | CC(C)CC(O)(O)c1cccc(-c2ccccc2)c1 | -2.1